## Vibrations (computed, gas phase, harmonic)

### O=C(Nc1c[nH]nn1)[C@H]1CC[C@H](F)C[C@@H]1B(O)O, C9H14BFN4O3

Harmonic vibrations (cm^-1): 26, 33, 48, 58, 86, 104, 121, 150, 183, 206, 225, 238, 309, 319, 350, 368, 391, 439, 458, 470, 504, 532, 546, 581, 587, 609, 682, 691, 719, 729, 751, 790, 797, 820, 847, 893, 922, 967, 985, 1001, 1009, 1014, 1042, 1043, 1057, 1066, 1077, 1092, 1117, 1134, 1142, 1180, 1192, 1221, 1261, 1273, 1278, 1306, 1308, 1329, 1339, 1345, 1356, 1362, 1396, 1404, 1411, 1419, 1436, 1486, 1492, 1500, 1512, 1586, 1634, 1740, 3001, 3032, 3036, 3039, 3044, 3052, 3086, 3096, 3104, 3326, 3599, 3672, 3840, 3891
Zero-point energy: 6.938 eV
Entropy at 298.15 K (vibrations below 60 cm^-1 counted as 60): 545.8 J/(mol K)
Rotational constants (GHz): 0.868, 0.217, 0.188

### O=C(Nc1c[nH]nn1)[C@H]1CC[C@@H](F)C[C@H]1B(O)O, C9H14BFN4O3

Harmonic vibrations (cm^-1): 27, 33, 55, 70, 91, 113, 122, 158, 179, 213, 264, 296, 309, 325, 348, 374, 401, 435, 444, 473, 497, 543, 546, 583, 598, 630, 664, 683, 716, 731, 759, 788, 796, 819, 851, 907, 919, 955, 974, 984, 986, 1019, 1040, 1043, 1066, 1072, 1081, 1108, 1117, 1135, 1152, 1174, 1210, 1224, 1244, 1266, 1275, 1307, 1314, 1318, 1341, 1347, 1350, 1377, 1397, 1412, 1416, 1420, 1422, 1486, 1488, 1494, 1514, 1590, 1635, 1738, 2970, 3021, 3026, 3030, 3054, 3065, 3072, 3095, 3128, 3327, 3579, 3671, 3839, 3882
Zero-point energy: 6.944 eV
Entropy at 298.15 K (vibrations below 60 cm^-1 counted as 60): 539.3 J/(mol K)
Rotational constants (GHz): 0.669, 0.261, 0.223

### O=C(O)[C@H](NB(O)O)c1ccco1, C6H8BNO5

Harmonic vibrations (cm^-1): 32, 41, 57, 70, 98, 119, 198, 238, 330, 337, 364, 382, 478, 494, 517, 549, 568, 609, 648, 659, 665, 722, 751, 823, 835, 880, 892, 898, 927, 965, 1003, 1030, 1037, 1101, 1161, 1177, 1193, 1234, 1261, 1279, 1321, 1362, 1411, 1427, 1447, 1545, 1549, 1643, 1821, 3088, 3261, 3272, 3293, 3626, 3773, 3890, 3906
Zero-point energy: 4.231 eV
Entropy at 298.15 K (vibrations below 60 cm^-1 counted as 60): 470.9 J/(mol K)
Rotational constants (GHz): 0.943, 0.647, 0.468

### CC(C)(C)CC(=O)/C=C\N, C8H15NO

Harmonic vibrations (cm^-1): 29, 66, 88, 192, 223, 234, 253, 261, 286, 292, 319, 368, 396, 398, 421, 444, 498, 650, 748, 758, 764, 822, 894, 926, 948, 953, 959, 964, 1012, 1048, 1059, 1097, 1138, 1178, 1227, 1252, 1277, 1315, 1324, 1348, 1401, 1407, 1431, 1476, 1485, 1488, 1489, 1492, 1510, 1513, 1521, 1548, 1647, 1698, 3021, 3024, 3030, 3036, 3092, 3095, 3099, 3101, 3104, 3109, 3126, 3180, 3221, 3496, 3736
Zero-point energy: 6.014 eV
Entropy at 298.15 K (vibrations below 60 cm^-1 counted as 60): 438.8 J/(mol K)
Rotational constants (GHz): 2.757, 0.714, 0.669

### C=CC[C@H](O)[C@@H](O)CB(O)O, C6H13BO4

Harmonic vibrations (cm^-1): 38, 50, 66, 88, 102, 183, 217, 271, 305, 314, 344, 371, 423, 432, 451, 484, 506, 525, 617, 671, 696, 776, 781, 851, 869, 930, 948, 970, 998, 1033, 1038, 1039, 1094, 1121, 1131, 1154, 1193, 1206, 1261, 1277, 1299, 1303, 1323, 1378, 1389, 1402, 1427, 1446, 1452, 1461, 1463, 1485, 1692, 3005, 3020, 3037, 3041, 3096, 3108, 3141, 3151, 3236, 3710, 3793, 3850, 3851
Zero-point energy: 5.479 eV
Entropy at 298.15 K (vibrations below 60 cm^-1 counted as 60): 463.2 J/(mol K)
Rotational constants (GHz): 1.351, 0.713, 0.545

### CNC[C@H](c1c(Br)cnnc1NC(=O)c1nnsn1)P(C)C, C11H15BrN7OPS

Harmonic vibrations (cm^-1): 24, 30, 37, 39, 54, 68, 82, 94, 107, 114, 131, 136, 184, 186, 187, 200, 211, 218, 233, 244, 258, 285, 290, 298, 332, 346, 350, 434, 467, 523, 546, 563, 594, 603, 623, 637, 659, 685, 688, 727, 734, 785, 802, 809, 827, 851, 855, 878, 885, 892, 923, 933, 941, 966, 1002, 1011, 1030, 1056, 1108, 1139, 1155, 1156, 1182, 1196, 1213, 1233, 1248, 1254, 1307, 1317, 1325, 1333, 1342, 1376, 1398, 1448, 1454, 1457, 1460, 1462, 1472, 1478, 1498, 1503, 1516, 1527, 1538, 1562, 1589, 1769, 2961, 2973, 3019, 3030, 3039, 3070, 3107, 3108, 3116, 3121, 3124, 3139, 3208, 3514, 3575
Zero-point energy: 7.426 eV
Entropy at 298.15 K (vibrations below 60 cm^-1 counted as 60): 676.5 J/(mol K)
Rotational constants (GHz): 0.316, 0.120, 0.106